Calculated positions (Å) and forces (eV/Å, ±0.009), distorted molecules. Atoms in the order of the SMILES, hydrogens last

## O=[N+]([O-])c1ccc([C@@H](O)/C=C/C2CC2)cc1

Energy above the relaxed shape: 0.583 eV

atom,x (Å),y (Å),z (Å),Fx (eV/Å),Fy (eV/Å),Fz (eV/Å)
O1,-1.430,-4.537,-3.000,-0.340,0.182,-0.833
N2,-1.247,-3.485,-3.624,1.361,-0.308,3.451
O3,-1.472,-3.251,-4.759,-0.945,-0.093,-2.738
C4,-0.615,-2.425,-2.850,1.235,1.261,2.957
C5,-0.298,-2.608,-1.438,-0.577,0.439,-2.625
C6,0.271,-1.564,-0.725,-0.366,0.097,-1.702
C7,0.561,-0.360,-1.358,-0.357,0.902,-1.686
C8,1.160,0.766,-0.569,0.074,0.448,1.310
O9,1.629,1.815,-1.401,-0.148,-0.588,-0.901
C10,0.161,1.322,0.440,2.537,-1.432,0.626
C11,0.419,1.268,1.757,-1.484,0.868,-0.456
C12,-0.531,1.790,2.750,-0.600,0.366,0.210
C13,-0.612,1.101,4.091,-2.234,0.082,0.433
C14,0.007,2.423,4.009,0.877,1.082,0.390
C15,0.250,-0.158,-2.741,0.780,-0.882,2.778
C16,-0.294,-1.192,-3.435,-1.288,-1.539,-1.504
H17,-0.509,-3.551,-1.004,-0.180,-0.598,0.420
H18,0.467,-1.671,0.297,0.323,-0.217,1.339
H19,2.002,0.332,-0.004,-0.113,0.180,-0.050
H20,1.840,2.586,-0.882,-0.041,0.022,0.408
H21,-0.714,1.715,0.041,-1.508,0.698,-0.489
H22,1.315,0.876,2.180,0.709,-0.391,-0.102
H23,-1.476,2.217,2.392,0.544,-0.284,-0.039
H24,-0.021,0.258,4.241,0.987,-1.177,0.157
H25,-1.615,1.008,4.565,0.908,0.189,-0.493
H26,-0.511,3.265,4.455,-0.098,-0.115,-0.261
H27,1.089,2.517,4.125,-0.325,-0.212,-0.161
H28,0.518,0.759,-3.180,0.134,0.888,-0.550
H29,-0.552,-1.094,-4.485,0.136,0.133,0.105

## C[Si](C)(C)/C=C/[C@@H](O)[N+](=O)[O-]

Energy above the relaxed shape: 1.169 eV

atom,x (Å),y (Å),z (Å),Fx (eV/Å),Fy (eV/Å),Fz (eV/Å)
C1,0.055,1.876,1.443,-0.007,0.019,-0.008
Si2,-0.710,0.187,1.242,0.004,-0.026,-0.041
C3,-2.544,0.333,0.929,-0.021,0.026,0.012
C4,-0.410,-0.848,2.765,0.022,0.005,0.020
C5,0.080,-0.671,-0.219,-0.015,0.051,0.057
C6,1.045,-0.127,-0.965,0.047,-0.111,-0.213
C7,1.683,-0.832,-2.133,0.463,0.471,0.146
O8,1.133,-2.037,-2.484,0.173,0.461,-0.166
N9,1.670,0.252,-3.313,-12.168,-13.640,-0.308
O10,2.364,1.067,-3.330,9.159,11.222,-0.670
O11,0.672,-0.055,-4.106,2.247,1.528,1.031
H12,-0.394,2.396,2.290,0.000,-0.001,-0.003
H13,-0.098,2.494,0.557,-0.006,-0.005,0.008
H14,1.127,1.810,1.628,0.015,-0.002,0.006
H15,-2.997,-0.647,0.773,0.004,-0.001,-0.004
H16,-2.749,0.942,0.048,0.008,-0.011,0.006
H17,-3.043,0.796,1.782,-0.001,-0.004,-0.008
H18,-0.825,-1.850,2.650,-0.007,-0.008,-0.004
H19,-0.875,-0.395,3.642,-0.008,0.001,0.004
H20,0.657,-0.950,2.967,-0.003,0.000,-0.001
H21,-0.233,-1.678,-0.487,0.011,0.008,-0.010
H22,1.439,0.864,-0.767,-0.007,0.033,0.056
H23,2.753,-0.960,-1.990,0.071,-0.130,0.147
H24,0.295,-1.855,-2.925,0.021,0.115,-0.060

## N#CCCC(=O)C(=O)CCCl

Energy above the relaxed shape: 1.178 eV

atom,x (Å),y (Å),z (Å),Fx (eV/Å),Fy (eV/Å),Fz (eV/Å)
N1,0.829,-4.071,-2.558,-0.005,0.002,0.002
C2,0.319,-3.087,-2.230,0.006,0.000,-0.006
C3,-0.299,-1.834,-1.799,0.024,-0.029,-0.001
C4,0.637,-1.039,-0.897,0.008,-0.004,-0.043
C5,-0.001,0.246,-0.455,-0.814,-0.131,-0.053
O6,-1.109,0.602,-0.792,-0.125,-0.077,-0.163
C7,0.849,1.160,0.432,-17.479,0.920,1.187
O8,1.908,1.103,0.362,19.100,-1.002,-1.202
C9,0.127,2.148,1.317,-0.732,0.262,0.243
C10,-1.017,1.525,2.095,0.022,0.146,-0.008
Cl11,-0.473,0.015,2.892,0.013,-0.022,0.006
H12,-1.228,-2.061,-1.279,-0.001,0.010,0.007
H13,-0.565,-1.251,-2.679,0.002,0.008,-0.001
H14,0.907,-1.605,-0.003,-0.003,-0.009,0.006
H15,1.579,-0.805,-1.393,0.014,-0.021,-0.025
H16,0.872,2.575,1.984,0.012,-0.020,-0.008
H17,-0.278,2.943,0.686,-0.019,0.008,0.038
H18,-1.362,2.189,2.881,-0.023,-0.035,0.019
H19,-1.843,1.254,1.449,-0.003,-0.007,0.000

## C=C=Cc1ccc(N)cc1

Energy above the relaxed shape: 5.807 eV

atom,x (Å),y (Å),z (Å),Fx (eV/Å),Fy (eV/Å),Fz (eV/Å)
C1,-3.389,-1.961,-1.110,10.246,-5.252,2.342
C2,-2.095,-1.491,-1.364,-4.120,-0.828,0.704
C3,-0.906,-0.973,-1.617,-0.555,-1.479,-0.774
C4,-0.012,-0.293,-0.702,-1.514,1.425,-0.427
C5,-0.607,0.059,0.556,2.731,1.221,1.068
C6,0.168,0.821,1.467,1.269,-1.872,-6.967
C7,1.424,1.303,1.094,2.381,-0.078,1.291
N8,2.331,2.049,1.993,-15.012,-1.126,4.123
C9,1.925,0.893,-0.075,1.209,-0.580,-6.748
C10,1.195,0.235,-1.223,-6.970,5.564,23.033
H11,-4.221,-1.569,-1.315,-6.148,3.604,-1.696
H12,-3.476,-3.074,-0.603,0.371,2.898,-1.381
H13,-0.506,-1.217,-2.597,0.027,0.057,-0.081
H14,-1.597,-0.230,0.866,-0.072,-0.353,-0.315
H15,-0.034,1.104,2.342,-2.866,1.737,6.885
H16,3.189,2.017,1.961,10.890,-1.044,-1.245
H17,1.992,1.756,3.046,1.433,1.279,-3.424
H18,2.901,1.206,-0.450,0.108,0.194,0.801
H19,1.446,-0.025,-1.971,6.589,-5.370,-17.188